Tautomers (computed, gas phase, 298.15 K, ±2 kJ/mol):

tautomer A: tautomer B, ΔH (A to B) (kJ/mol), ΔG (A to B) (kJ/mol), B at equilibrium (%)
- CCOc1nc(C#N)c(C)c(N(O)C(N)=O)c1F: CCOc1nc(C#N)c(C)c(N(O)C(=N)O)c1F, 77, 76, <1
- COc1nccc(C(C)C)n1: COC1=NC(=C(C)C)C=CN1, 70, 64, <1
- COCCNC(=O)CC(=O)OC: COCCNC(O)=CC(=O)OC, 33, 36, <1
- COCCNC(=O)CC(=O)OC: COCCN=C(O)C=C(O)OC, 100, 106, <1
- COCCNC(=O)CC(=O)OC: COCCN=C(O)CC(=O)OC, 58, 59, <1
- COCCNC(=O)CC(=O)OC: COCCNC(=O)C=C(O)OC, 42, 45, <1
- O=C(Cc1ccc([N+](=O)[O-])cc1)N=CC(F)F: O=[N+]([O-])c1ccc(C=C(O)N=CC(F)F)cc1, 34, 37, <1